## Electron affinities of radicals (computed, gas phase, 298.15 K, from a machine-learned potential, ±2 kJ/mol)

radical                         anion                            electron affinity (kJ/mol)
[CH2]C(=O)CC(C)(C)[N+](=O)[O-]  [CH2-]C(=O)CC(C)(C)[N+](=O)[O-]  231.2
CC(=O)[CH]C(C)(C)[N+](=O)[O-]   CC(=O)[CH-]C(C)(C)[N+](=O)[O-]   233.1
[NH]CC(=O)C=O                   [NH-]CC(=O)C=O                   188.2
N[CH]C(=O)C=O                   N[CH-]C(=O)C=O                   157.6
CC(C)C1[CH]C(=O)N(C(C)(C)C)CC1  CC(C)C1[CH-]C(=O)N(C(C)(C)C)CC1  143.1
[CH2]C(=O)NC1OC1S(C)(=O)=O      [CH2-]C(=O)NC1OC1S(C)(=O)=O      213.9
CC(=O)[N]C1OC1S(C)(=O)=O        CC(=O)[N-]C1OC1S(C)(=O)=O        345.0
CC(=O)NC1O[C]1S(C)(=O)=O        CC(=O)NC1O[C-]1S(C)(=O)=O        242.3
[CH2]S(=O)(=O)C1OC1NC(C)=O      [CH2-]S(=O)(=O)C1OC1NC(C)=O      281.3
[NH]CC(O)CN                     [NH-]CC(O)CN                     134.9
NCC([O])CN                      NCC([O-])CN                      230.4
C=CCC(O)[S]                     C=CCC(O)[S-]                     248.0